Bond strengths, computed (isolated molecules, 298.15 K, from a machine-learned potential, ±2 kJ/mol):

C#CCN(C)C(=O)CC(C)(C)C:

{"bond": "C-H", "radicals_formed": "[C]#CCN(C)C(=O)CC(C)(C)C + [H]", "bond_dissociation_enthalpy_kj_per_mol": 556}
{"bond": "C-C", "radicals_formed": "[C]#C + [CH2]N(C)C(=O)CC(C)(C)C", "bond_dissociation_enthalpy_kj_per_mol": 479}
{"bond": "C-H", "radicals_formed": "C#CCN(C)C(=O)CC([CH2])(C)C + [H]", "bond_dissociation_enthalpy_kj_per_mol": 428}
{"bond": "C-H", "radicals_formed": "C#CCN(C)C(=O)[CH]C(C)(C)C + [H]", "bond_dissociation_enthalpy_kj_per_mol": 397}
{"bond": "C-H", "radicals_formed": "C#CCN([CH2])C(=O)CC(C)(C)C + [H]", "bond_dissociation_enthalpy_kj_per_mol": 388}
{"bond": "C-N", "radicals_formed": "C#CC[N]C + CC(C)(C)C[C]=O", "bond_dissociation_enthalpy_kj_per_mol": 376}
{"bond": "C-N", "radicals_formed": "C#CC[N]C(=O)CC(C)(C)C + [CH3]", "bond_dissociation_enthalpy_kj_per_mol": 374}
{"bond": "C-C", "radicals_formed": "C#CCN(C)C(=O)C[C](C)C + [CH3]", "bond_dissociation_enthalpy_kj_per_mol": 360}
{"bond": "C-C", "radicals_formed": "C#CCN(C)[C]=O + [CH2]C(C)(C)C", "bond_dissociation_enthalpy_kj_per_mol": 356}
{"bond": "C-C", "radicals_formed": "C#CCN(C)C([CH2])=O + C[C](C)C", "bond_dissociation_enthalpy_kj_per_mol": 347}
{"bond": "C-H", "radicals_formed": "C#C[CH]N(C)C(=O)CC(C)(C)C + [H]", "bond_dissociation_enthalpy_kj_per_mol": 342}
{"bond": "C-N", "radicals_formed": "C#C[CH2] + C[N]C(=O)CC(C)(C)C", "bond_dissociation_enthalpy_kj_per_mol": 318}

N#CC(N)C(=O)NCCl:

{"bond": "N-H", "radicals_formed": "N#CC(N)C(=O)[N]CCl + [H]", "bond_dissociation_enthalpy_kj_per_mol": 469}
{"bond": "N-H", "radicals_formed": "N#CC([NH])C(=O)NCCl + [H]", "bond_dissociation_enthalpy_kj_per_mol": 430}
{"bond": "C-N", "radicals_formed": "N#CC(N)[C]=O + [NH]CCl", "bond_dissociation_enthalpy_kj_per_mol": 415}
{"bond": "C-C", "radicals_formed": "[C]#N + N[CH]C(=O)NCCl", "bond_dissociation_enthalpy_kj_per_mol": 411}
{"bond": "C-N", "radicals_formed": "N#CC(N)C([NH])=O + [CH2]Cl", "bond_dissociation_enthalpy_kj_per_mol": 405}
{"bond": "C-H", "radicals_formed": "N#CC(N)C(=O)N[CH]Cl + [H]", "bond_dissociation_enthalpy_kj_per_mol": 399}
{"bond": "C-H", "radicals_formed": "N#C[C](N)C(=O)NCCl + [H]", "bond_dissociation_enthalpy_kj_per_mol": 340}
{"bond": "C-Cl", "radicals_formed": "[CH2]NC(=O)C(N)C#N + [Cl]", "bond_dissociation_enthalpy_kj_per_mol": 324}
{"bond": "C-N", "radicals_formed": "N#C[CH]C(=O)NCCl + [NH2]", "bond_dissociation_enthalpy_kj_per_mol": 315}
{"bond": "C-C", "radicals_formed": "N#C[CH]N + O=[C]NCCl", "bond_dissociation_enthalpy_kj_per_mol": 295}

CC(=O)Oc1cccc(OCN)c1:

{"bond": "C-H", "radicals_formed": "CC(=O)Oc1[c]ccc(OCN)c1 + [H]", "bond_dissociation_enthalpy_kj_per_mol": 484}
{"bond": "C-H", "radicals_formed": "CC(=O)Oc1cc[c]c(OCN)c1 + [H]", "bond_dissociation_enthalpy_kj_per_mol": 474}
{"bond": "C-H", "radicals_formed": "CC(=O)Oc1c[c]cc(OCN)c1 + [H]", "bond_dissociation_enthalpy_kj_per_mol": 472}
{"bond": "C-H", "radicals_formed": "CC(=O)Oc1[c]c(OCN)ccc1 + [H]", "bond_dissociation_enthalpy_kj_per_mol": 465}
{"bond": "N-H", "radicals_formed": "CC(=O)Oc1cccc(OC[NH])c1 + [H]", "bond_dissociation_enthalpy_kj_per_mol": 434}
{"bond": "C-O", "radicals_formed": "CC(=O)Oc1c[c]ccc1 + NC[O]", "bond_dissociation_enthalpy_kj_per_mol": 428}
{"bond": "C-O", "radicals_formed": "CC([O])=O + NCOc1c[c]ccc1", "bond_dissociation_enthalpy_kj_per_mol": 420}
{"bond": "C-H", "radicals_formed": "[CH2]C(=O)Oc1cccc(OCN)c1 + [H]", "bond_dissociation_enthalpy_kj_per_mol": 412}
{"bond": "C-H", "radicals_formed": "CC(=O)Oc1cccc(O[CH]N)c1 + [H]", "bond_dissociation_enthalpy_kj_per_mol": 402}
{"bond": "C-C", "radicals_formed": "[CH3] + NCOc1cccc(O[C]=O)c1", "bond_dissociation_enthalpy_kj_per_mol": 391}
{"bond": "C-N", "radicals_formed": "[CH2]Oc1cccc(OC(C)=O)c1 + [NH2]", "bond_dissociation_enthalpy_kj_per_mol": 376}
{"bond": "C-O", "radicals_formed": "C[C]=O + NCOc1cccc([O])c1", "bond_dissociation_enthalpy_kj_per_mol": 316}
{"bond": "C-O", "radicals_formed": "CC(=O)Oc1cccc([O])c1 + [CH2]N", "bond_dissociation_enthalpy_kj_per_mol": 277}

CC(=O)NC1(OC(=O)c2ccccc2)CCc2ncnnc2N1:

{"bond": "C-H", "radicals_formed": "CC(=O)NC1(OC(=O)c2[c]cccc2)CCc2ncnnc2N1 + [H]", "bond_dissociation_enthalpy_kj_per_mol": 477}
{"bond": "C-H", "radicals_formed": "CC(=O)NC1(OC(=O)c2c[c]ccc2)CCc2ncnnc2N1 + [H]", "bond_dissociation_enthalpy_kj_per_mol": 473}
{"bond": "C-H", "radicals_formed": "CC(=O)NC1(OC(=O)c2cc[c]cc2)CCc2ncnnc2N1 + [H]", "bond_dissociation_enthalpy_kj_per_mol": 472}
{"bond": "C-H", "radicals_formed": "CC(=O)NC1(OC(=O)c2ccccc2)CCc2n[c]nnc2N1 + [H]", "bond_dissociation_enthalpy_kj_per_mol": 465}
{"bond": "N-H", "radicals_formed": "CC(=O)[N]C1(OC(=O)c2ccccc2)CCc2ncnnc2N1 + [H]", "bond_dissociation_enthalpy_kj_per_mol": 459}
{"bond": "C-C", "radicals_formed": "CC(=O)NC1(O[C]=O)CCc2ncnnc2N1 + [c]1ccccc1", "bond_dissociation_enthalpy_kj_per_mol": 449}
{"bond": "N-H", "radicals_formed": "CC(=O)NC1(OC(=O)c2ccccc2)CCc2ncnnc2[N]1 + [H]", "bond_dissociation_enthalpy_kj_per_mol": 424}
{"bond": "C-H", "radicals_formed": "CC(=O)NC1(OC(=O)c2ccccc2)[CH]Cc2ncnnc2N1 + [H]", "bond_dissociation_enthalpy_kj_per_mol": 423}
{"bond": "C-O", "radicals_formed": "CC(=O)NC1([O])CCc2ncnnc2N1 + O=[C]c1ccccc1", "bond_dissociation_enthalpy_kj_per_mol": 418}
{"bond": "C-H", "radicals_formed": "[CH2]C(=O)NC1(OC(=O)c2ccccc2)CCc2ncnnc2N1 + [H]", "bond_dissociation_enthalpy_kj_per_mol": 412}
{"bond": "C-N", "radicals_formed": "C[C]=O + [NH]C1(OC(=O)c2ccccc2)CCc2ncnnc2N1", "bond_dissociation_enthalpy_kj_per_mol": 408}
{"bond": "C-N", "radicals_formed": "CC([NH])=O + O=C(O[C]1CCc2ncnnc2N1)c1ccccc1", "bond_dissociation_enthalpy_kj_per_mol": 402}
{"bond": "C-C", "radicals_formed": "[CH3] + O=[C]NC1(OC(=O)c2ccccc2)CCc2ncnnc2N1", "bond_dissociation_enthalpy_kj_per_mol": 378}
{"bond": "C-H", "radicals_formed": "CC(=O)NC1(OC(=O)c2ccccc2)C[CH]c2ncnnc2N1 + [H]", "bond_dissociation_enthalpy_kj_per_mol": 363}
{"bond": "C-O", "radicals_formed": "CC(=O)N[C]1CCc2ncnnc2N1 + [O]C(=O)c1ccccc1", "bond_dissociation_enthalpy_kj_per_mol": 356}

C=C(C)C(C)=CC:

{"bond": "C-H", "radicals_formed": "[CH]=C(C)C(C)=CC + [H]", "bond_dissociation_enthalpy_kj_per_mol": 467}
{"bond": "C-C", "radicals_formed": "C=[C]C + C[C]=CC", "bond_dissociation_enthalpy_kj_per_mol": 455}
{"bond": "C-H", "radicals_formed": "C=C(C)C(C)=[C]C + [H]", "bond_dissociation_enthalpy_kj_per_mol": 448}
{"bond": "C-C", "radicals_formed": "[CH]=C(C)C(=C)C + [CH3]", "bond_dissociation_enthalpy_kj_per_mol": 419}
{"bond": "C-C", "radicals_formed": "C=C(C)[C]=CC + [CH3]", "bond_dissociation_enthalpy_kj_per_mol": 385}
{"bond": "C-C", "radicals_formed": "C=[C]C(C)=CC + [CH3]", "bond_dissociation_enthalpy_kj_per_mol": 380}
{"bond": "C-H", "radicals_formed": "[CH2]C(=C)C(C)=CC + [H]", "bond_dissociation_enthalpy_kj_per_mol": 378}
{"bond": "C-H", "radicals_formed": "[CH2]C(=CC)C(=C)C + [H]", "bond_dissociation_enthalpy_kj_per_mol": 374}
{"bond": "C-H", "radicals_formed": "[CH2]C=C(C)C(=C)C + [H]", "bond_dissociation_enthalpy_kj_per_mol": 343}

OB(O)OCc1cccs1:

{"bond": "B-O", "radicals_formed": "[OH] + O[B]OCc1cccs1", "bond_dissociation_enthalpy_kj_per_mol": 623}
{"bond": "B-O", "radicals_formed": "O[B]O + [O]Cc1cccs1", "bond_dissociation_enthalpy_kj_per_mol": 573}
{"bond": "O-H", "radicals_formed": "[O]B(O)OCc1cccs1 + [H]", "bond_dissociation_enthalpy_kj_per_mol": 503}
{"bond": "C-H", "radicals_formed": "OB(O)OCc1cc[c]s1 + [H]", "bond_dissociation_enthalpy_kj_per_mol": 492}
{"bond": "C-H", "radicals_formed": "OB(O)OCc1[c]ccs1 + [H]", "bond_dissociation_enthalpy_kj_per_mol": 486}
{"bond": "C-H", "radicals_formed": "OB(O)OCc1c[c]cs1 + [H]", "bond_dissociation_enthalpy_kj_per_mol": 483}
{"bond": "C-C", "radicals_formed": "[CH2]OB(O)O + [c]1cccs1", "bond_dissociation_enthalpy_kj_per_mol": 441}
{"bond": "C-H", "radicals_formed": "OB(O)O[CH]c1cccs1 + [H]", "bond_dissociation_enthalpy_kj_per_mol": 345}
{"bond": "C-O", "radicals_formed": "[O]B(O)O + [CH2]c1cccs1", "bond_dissociation_enthalpy_kj_per_mol": 340}

O=C1CCC(c2ccccc2)CC1C1CC1:

{"bond": "C-H", "radicals_formed": "O=C1CCC(c2cc[c]cc2)CC1C1CC1 + [H]", "bond_dissociation_enthalpy_kj_per_mol": 473}
{"bond": "C-H", "radicals_formed": "O=C1CCC(c2c[c]ccc2)CC1C1CC1 + [H]", "bond_dissociation_enthalpy_kj_per_mol": 471}
{"bond": "C-H", "radicals_formed": "O=C1CCC(c2[c]cccc2)CC1C1CC1 + [H]", "bond_dissociation_enthalpy_kj_per_mol": 471}
{"bond": "C-H", "radicals_formed": "O=C1CCC(c2ccccc2)CC1C1[CH]C1 + [H]", "bond_dissociation_enthalpy_kj_per_mol": 455}
{"bond": "C-H", "radicals_formed": "O=C1CCC(c2ccccc2)CC1[C]1CC1 + [H]", "bond_dissociation_enthalpy_kj_per_mol": 445}
{"bond": "C-C", "radicals_formed": "O=C1CC[CH]CC1C1CC1 + [c]1ccccc1", "bond_dissociation_enthalpy_kj_per_mol": 426}
{"bond": "C-H", "radicals_formed": "O=C1CCC(c2ccccc2)[CH]C1C1CC1 + [H]", "bond_dissociation_enthalpy_kj_per_mol": 414}
{"bond": "C-H", "radicals_formed": "O=C1C[CH]C(c2ccccc2)CC1C1CC1 + [H]", "bond_dissociation_enthalpy_kj_per_mol": 413}
{"bond": "C-H", "radicals_formed": "O=C1[CH]CC(c2ccccc2)CC1C1CC1 + [H]", "bond_dissociation_enthalpy_kj_per_mol": 386}
{"bond": "C-C", "radicals_formed": "O=C1[CH]CC(c2ccccc2)CC1 + [CH]1CC1", "bond_dissociation_enthalpy_kj_per_mol": 376}
{"bond": "C-H", "radicals_formed": "O=C1CC[C](c2ccccc2)CC1C1CC1 + [H]", "bond_dissociation_enthalpy_kj_per_mol": 369}
{"bond": "C-H", "radicals_formed": "O=C1CCC(c2ccccc2)C[C]1C1CC1 + [H]", "bond_dissociation_enthalpy_kj_per_mol": 357}